**Computed bond dissociation enthalpy by substituent (isolated molecules, 298.15 K, machine-learned potential, ±0.5 kcal/mol)**

substituent	molecule	product	bond dissociation enthalpy (kcal/mol)
trimethylsilyl	C=CCCC(CN)[Si](C)(C)C	C=CCCC([CH]N)[Si](C)(C)C + [H]	90.5
aminomethyl	C=CCCC(CN)CN	C=CCCC([CH]N)CN + [H]	90.7
trifluoromethyl	C=CCCC(CN)C(F)(F)F	C=CCCC([CH]N)C(F)(F)F + [H]	91.6
fluoro	C=CCCC(F)CN	C=CCCC(F)[CH]N + [H]	91.7
H	C=CCCCCN	C=CCCC[CH]N + [H]	92.1
vinyl	C=CCCC(C=C)CN	C=CCCC([CH]N)C=C + [H]	93.3

substituent	molecule	product	bond dissociation enthalpy (kcal/mol)
H	NCCCCC=O	NCCC[CH]C=O + [H]	89.0
acetamido	CC(=O)NC(CC=O)CCN	CC(=O)NC([CH]C=O)CCN + [H]	90.2
aminomethyl	NCCC(CN)CC=O	NCCC([CH]C=O)CN + [H]	90.3
4-fluorophenyl	NCCC(CC=O)c1ccc(F)cc1	NCCC([CH]C=O)c1ccc(F)cc1 + [H]	90.9
dihydroxyboryl	NCCC(CC=O)B(O)O	NCCC([CH]C=O)B(O)O + [H]	91.6
amino	NCCC(N)CC=O	NCCC(N)[CH]C=O + [H]	91.7
trifluoromethyl	NCCC(CC=O)C(F)(F)F	NCCC([CH]C=O)C(F)(F)F + [H]	92.5